# Conformers (computed, gas phase, atoms numbered as in the SMILES, hydrogens last, machine-learned potential, ±0.004 eV)

## CC(=O)Nc1n[nH]c(CN)n1

| conformer | shape | relative energy (eV) |
| --- | --- | --- |
| 1 | C1-C2-N4-C5 0°; C2-N4-C5-N6 -2°; N7-C8-C9-N10 -19°; C8-C9-N10-H19 -82° | 0.000 |
| 2 | C1-C2-N4-C5 -1°; C2-N4-C5-N6 -175°; N7-C8-C9-N10 19°; C8-C9-N10-H19 -160° | 0.023 |
| 3 | C1-C2-N4-C5 1°; C2-N4-C5-N6 -1°; N7-C8-C9-N10 180°; C8-C9-N10-H19 -58° | 0.108 |
| 4 | C1-C2-N4-C5 -1°; C2-N4-C5-N6 -176°; N7-C8-C9-N10 130°; C8-C9-N10-H19 57° | 0.118 |

## OCO/C=C/CCl

| conformer | shape | relative energy (eV) |
| --- | --- | --- |
| 1 | H8-O1-C2-O3 66°; O1-C2-O3-C4 72°; C2-O3-C4-C5 -9°; C4-C5-C6-Cl7 -111° | 0.000 |
| 2 | H8-O1-C2-O3 -65°; O1-C2-O3-C4 -67°; C2-O3-C4-C5 177°; C4-C5-C6-Cl7 -113° | 0.021 |
| 3 | H8-O1-C2-O3 68°; O1-C2-O3-C4 -74°; C2-O3-C4-C5 -6°; C4-C5-C6-Cl7 -114° | 0.042 |
| 4 | H8-O1-C2-O3 -70°; O1-C2-O3-C4 76°; C2-O3-C4-C5 1°; C4-C5-C6-Cl7 -113° | 0.055 |
| 5 | H8-O1-C2-O3 -65°; O1-C2-O3-C4 -180°; C2-O3-C4-C5 3°; C4-C5-C6-Cl7 113° | 0.059 |

## C[Si](C)(C)[C@H](Br)CC[N+](=O)[O-]

| conformer | shape | relative energy (eV) |
| --- | --- | --- |
| 1 | C1-Si2-C5-Br6 64°; Si2-C5-C7-C8 -174°; C5-C7-C8-N9 61°; C7-C8-N9-O10 -143° | 0.000 |
| 2 | C1-Si2-C5-Br6 -177°; Si2-C5-C7-C8 -176°; C5-C7-C8-N9 177°; C7-C8-N9-O10 92° | 0.038 |
| 3 | C1-Si2-C5-Br6 -61°; Si2-C5-C7-C8 72°; C5-C7-C8-N9 -76°; C7-C8-N9-O10 -31° | 0.075 |
| 4 | C1-Si2-C5-Br6 50°; Si2-C5-C7-C8 59°; C5-C7-C8-N9 -180°; C7-C8-N9-O10 -88° | 0.087 |
| 5 | C1-Si2-C5-Br6 -179°; Si2-C5-C7-C8 -74°; C5-C7-C8-N9 -61°; C7-C8-N9-O10 -70° | 0.094 |